Isomers (calculated, isolated molecules, 298.15 K)

C9H8O3 (±0.5 kcal/mol):

isomer: ΔH relative to the lowest isomer listed (kcal/mol)
O=CCC(=O)Oc1ccccc1: 7.3
CC(=O)Oc1ccc(C=O)cc1: 0.0

C11H15F3 (±0.2 kcal/mol):

C=CC[C@@H](C=C)C[C@@H](C=C)C(F)(F)F: 2.7
C=CC[C@@H](C=C)C[C@H](C=C)C(F)(F)F: 0.0